## Computed bond lengths and angles of CSc1cc(CO)ccn1 (isolated molecules, atoms numbered as in the SMILES, hydrogens last)

bond,length (Å)
C1-S2,1.796
S2-C3,1.757
C3:C4,1.403
C4:C5,1.381
C5-C6,1.507
C6-O7,1.412
C5:C8,1.399
C8:C9,1.381
C9:N10,1.342
N10:C3,1.328

angle,value (degrees)
C1-S2-C3,100.9
S2-C3-C4,117.2
S2-C3-N10,119.1
C4-C3-N10,123.6
C3-C4-C5,118.7
C4-C5-C6,121.5
C4-C5-C8,118.2
C6-C5-C8,120.3
C5-C6-O7,113.9
C5-C8-C9,118.7
C8-C9-N10,123.9
C9-N10-C3,116.9